Geometry, computed (gas phase, Å, at the energy minimum):

34
C11H14BN3O5
N -0.5552 2.7284 -2.1472
H 1.2787 2.8654 1.4763
O 0.5079 -4.7419 2.8111
C 0.5949 1.6383 -0.1623
B 0.6624 -3.4137 2.6274
H 2.3166 0.2895 -0.5405
O 1.3644 -2.6884 3.5293
H 0.1396 0.1656 -2.3750
C -1.0481 -1.6270 -0.8283
O -0.1352 1.6154 2.1973
H -0.1908 0.6651 2.3428
H -2.3887 1.7661 -1.8124
C -0.4595 0.5527 -0.3351
N -0.6419 -3.5083 0.5058
H -0.8625 3.2046 -0.1379
H -0.0104 -5.1070 2.0872
H -1.3641 0.9314 0.1574
O 2.4234 1.9184 -1.7128
C -0.3327 -0.8717 0.1049
C -0.7815 0.3515 -1.8092
C 0.9532 1.8360 1.3271
H 1.3975 -1.7660 3.2654
C 1.8767 1.2511 -0.8682
H -1.7486 -3.6321 -1.2548
C 0.0243 -2.7194 1.3543
C -0.0411 2.8945 -0.7892
H -1.6803 1.5085 -3.4106
H 1.7879 1.1799 1.5904
H 0.2265 2.6657 -2.7859
H 0.6895 3.7010 -0.8119
N 0.1905 -1.3792 1.2050
O -1.5405 -0.8897 -1.8568
C -1.1990 -2.9763 -0.5940
C -1.4539 1.5915 -2.3497

Structure: O=C[C@@]1(CO)CNC[C@@H]2Oc3cnc(B(O)O)nc3[C@H]21